Effects of one substituent (computed, gas phase, 298.15 K, ±2 kJ/mol)

**Bond dissociation enthalpy**

substituent: molecule; product; bond dissociation enthalpy (kJ/mol)
- ethyl: CCCNc1cccc(OC)c1; CCCNc1c[c]cc(OC)c1 + [H]; 469
- aminomethyl: COc1cccc(NCCN)c1; COc1c[c]cc(NCCN)c1 + [H]; 469
- isopropyl: COc1cccc(NCC(C)C)c1; COc1c[c]cc(NCC(C)C)c1 + [H]; 469
- cyclopropyl: COc1cccc(NCC2CC2)c1; COc1c[c]cc(NCC2CC2)c1 + [H]; 469
- tert-butyl: COc1cccc(NCC(C)(C)C)c1; COc1c[c]cc(NCC(C)(C)C)c1 + [H]; 469
- methyl: CCNc1cccc(OC)c1; CCNc1c[c]cc(OC)c1 + [H]; 469
- benzyl: COc1cccc(NCCc2ccccc2)c1; COc1c[c]cc(NCCc2ccccc2)c1 + [H]; 469
- H: CNc1cccc(OC)c1; CNc1c[c]cc(OC)c1 + [H]; 470
- vinyl: C=CCNc1cccc(OC)c1; C=CCNc1c[c]cc(OC)c1 + [H]; 470
- amino: COc1cccc(NCN)c1; COc1c[c]cc(NCN)c1 + [H]; 470
- acetyl: COc1cccc(NCC(C)=O)c1; COc1c[c]cc(NCC(C)=O)c1 + [H]; 470
- methylthio: COc1cccc(NCSC)c1; COc1c[c]cc(NCSC)c1 + [H]; 470
- methoxycarbonyl: COC(=O)CNc1cccc(OC)c1; COC(=O)CNc1c[c]cc(OC)c1 + [H]; 470
- formyl: COc1cccc(NCC=O)c1; COc1c[c]cc(NCC=O)c1 + [H]; 470
- ethynyl: C#CCNc1cccc(OC)c1; C#CCNc1c[c]cc(OC)c1 + [H]; 470
- carboxy: COc1cccc(NCC(=O)O)c1; COc1c[c]cc(NCC(=O)O)c1 + [H]; 470
- hydroxymethyl: COc1cccc(NCCO)c1; COc1c[c]cc(NCCO)c1 + [H]; 470
- acetamido: COc1cccc(NCNC(C)=O)c1; COc1c[c]cc(NCNC(C)=O)c1 + [H]; 470
- dimethylamino: COc1cccc(NCN(C)C)c1; COc1c[c]cc(NCN(C)C)c1 + [H]; 470
- phenyl: COc1cccc(NCc2ccccc2)c1; COc1c[c]cc(NCc2ccccc2)c1 + [H]; 470
- hydroxy: COc1cccc(NCO)c1; COc1c[c]cc(NCO)c1 + [H]; 470
- methoxy: COCNc1cccc(OC)c1; COCNc1c[c]cc(OC)c1 + [H]; 470
- acetoxy: COc1cccc(NCOC(C)=O)c1; COc1c[c]cc(NCOC(C)=O)c1 + [H]; 470
- mercapto: COc1cccc(NCS)c1; COc1c[c]cc(NCS)c1 + [H]; 470
- trifluoromethyl: COc1cccc(NCC(F)(F)F)c1; COc1c[c]cc(NCC(F)(F)F)c1 + [H]; 471
- fluoro: COc1cccc(NCF)c1; COc1c[c]cc(NCF)c1 + [H]; 471
- cyano: COc1cccc(NCC#N)c1; COc1c[c]cc(NCC#N)c1 + [H]; 471
- chloro: COc1cccc(NCCl)c1; COc1c[c]cc(NCCl)c1 + [H]; 471
- carbamoyl: COc1cccc(NCC(N)=O)c1; COc1c[c]cc(NCC(N)=O)c1 + [H]; 471
- methylsulfonyl: COc1cccc(NCS(C)(=O)=O)c1; COc1c[c]cc(NCS(C)(=O)=O)c1 + [H]; 471
- nitro: COc1cccc(NC[N+](=O)[O-])c1; COc1c[c]cc(NC[N+](=O)[O-])c1 + [H]; 471
- bromo: COc1cccc(NCBr)c1; COc1c[c]cc(NCBr)c1 + [H]; 471

**Proton affinity**

substituent: molecule; product; proton affinity (kJ/mol)
- fluoro: Cc1ccc(-c2ncccc2F)cc1; Cc1ccc(-c2[nH+]cccc2F)cc1; 944
- carboxy: Cc1ccc(-c2ncccc2C(=O)O)cc1; Cc1ccc(-c2[nH+]cccc2C(=O)O)cc1; 949
- hydroxy: Cc1ccc(-c2ncccc2O)cc1; Cc1ccc(-c2[nH+]cccc2O)cc1; 964
- H: Cc1ccc(-c2ccccn2)cc1; Cc1ccc(-c2cccc[nH+]2)cc1; 964
- carboxymethyl: Cc1ccc(-c2ncccc2CC(=O)O)cc1; Cc1ccc(-c2[nH+]cccc2CC(=O)O)cc1; 973
- propynyl: CC#Cc1cccnc1-c1ccc(C)cc1; CC#Cc1ccc[nH+]c1-c1ccc(C)cc1; 974